Effects of one substituent, calculated (isolated molecules, 298.15 K, from a machine-learned potential, ±0.5 kcal/mol)

**Bond dissociation enthalpy**

substituent: molecule; product; bond dissociation enthalpy (kcal/mol)
methylthio: CSc1cccc(NCS(C)(=O)=O)c1; CSc1[c]ccc(NCS(C)(=O)=O)c1 + [H]; 113.3
hydroxymethyl: CS(=O)(=O)CNc1cccc(CO)c1; CS(=O)(=O)CNc1cc[c]c(CO)c1 + [H]; 113.9
methoxycarbonyl: COC(=O)c1cccc(NCS(C)(=O)=O)c1; COC(=O)c1[c]ccc(NCS(C)(=O)=O)c1 + [H]; 114.3
trifluoromethyl: CS(=O)(=O)CNc1cccc(C(F)(F)F)c1; CS(=O)(=O)CNc1cc[c]c(C(F)(F)F)c1 + [H]; 115.5
hydroxy: CS(=O)(=O)CNc1cccc(O)c1; CS(=O)(=O)CNc1cc[c]c(O)c1 + [H]; 114.2

methyl: CC(=O)NCC(C)CC=O; C[CH]CNC(C)=O + [CH2]C=O; 83.4
hydroxy: CC(=O)NCC(O)CC=O; CC(=O)NC[CH]O + [CH2]C=O; 79.6
H: CC(=O)NCCCC=O; [CH2]CNC(C)=O + [CH2]C=O; 85.1
isopropyl: CC(=O)NCC(CC=O)C(C)C; CC(=O)NC[CH]C(C)C + [CH2]C=O; 81.8
dimethylamino: CC(=O)NCC(CC=O)N(C)C; CC(=O)NC[CH]N(C)C + [CH2]C=O; 74.4

**Proton affinity**

substituent: molecule; product; proton affinity (kcal/mol)
ethynyl: C#CC(N)C(=O)OCC=O; C#CC(N)C(=[OH+])OCC=O; 206.9
nitro: NC(C(=O)OCC=O)[N+](=O)[O-]; NC(C(=[OH+])OCC=O)[N+](=O)[O-]; 193.1
fluoro: NC(F)C(=O)OCC=O; NC(F)C(=[OH+])OCC=O; 195.7
methylsulfonyl: CS(=O)(=O)C(N)C(=O)OCC=O; CS(=O)(=O)C(N)C(=[OH+])OCC=O; 200.2
cyano: N#CC(N)C(=O)OCC=O; N#CC(N)C(=[OH+])OCC=O; 195.3